Electron affinities of radicals, calculated (isolated molecules, 298.15 K, ±0.4 kcal/mol):

radical: anion, electron affinity (kcal/mol)
COCC(C[O])CCN: COCC(C[O-])CCN, 50.2
NCCCC([O])CO: NCCCC([O-])CO, 62.1
NCCCC(O)C[O]: NCCCC(O)C[O-], 55.5
[S]CCC(Br)CBr: [S-]CCC(Br)CBr, 58.3
[C]#CC(CN)CN: [C-]#CC(CN)CN, 75.2
C#CC(C[NH])CN: C#CC(C[NH-])CN, 28.7
[C]#CCC(C)CN: [C-]#CCC(C)CN, 70.2
C#CCC(C)C[NH]: C#CCC(C)C[NH-], 22.5
[C]#CCC(F)CN: [C-]#CCC(F)CN, 75.9
C#CCC(F)C[NH]: C#CCC(F)C[NH-], 29.0